Enthalpies of isomers, calculated (gas phase, 298.15 K):

C8H6N2O (±0.5 kcal/mol):

isomer: relative enthalpy (kcal/mol)
CC(=O)c1cc(C#N)ccn1: 0.0
N#CC[C@@H](C#N)c1ccco1: 21.9

C9H12O2 (±0.5 kcal/mol):

CC(=O)C[C@@H]1CC=CC(=O)C1: 0.0
C#C[C@@H]1CCC[C@H]1OC(C)=O: 24.3
C=C(C)C1=C[C@@H](C(=O)OC)C1: 30.7
C#C[C@@H]1C[C@@H](OC)CCC1=O: 44.5

C17H19N3O (±0.3 kcal/mol):

O=C(Nc1ccccc1)N[C@@H]1C[C@@H]1NCc1ccccc1: 0.0
O=C(Nc1ccccc1)N[C@@H]1C[C@H]1NCc1ccccc1: 0.1

C4H12N2Si (±0.17 kcal/mol):

CN(C)[N@@]1C[C@H]1[SiH3]: 0.0
CN(C)[N@@]1C[C@@H]1[SiH3]: 0.0

C7H9N3O2 (±0.5 kcal/mol):

CC(=O)Nc1c[nH]cc1C(N)=O: 0.0
N#CC[C@@H]1C(=O)NC(=O)[C@H]1CN: 7.9
CN(C)c1cnc(C(=O)O)cn1: 23.9
COc1cnc(NC(C)=O)cn1: 24.8
COC(=O)N(C)c1cnccn1: 29.5
COC(=O)[C@@H](C)c1cnncn1: 51.8
CNc1c(C=O)cnnc1OC: 62.2
Nc1cccc(NC[N+](=O)[O-])c1: 84.5

C7H7NO4 (±0.2 kcal/mol):

C#C/C=N\OC(=O)CCC(=O)O: 0.0
C#C/C=N/OC(=O)CCC(=O)O: 0.0